## Calculated electron affinities of radicals (isolated molecules, 298.15 K, ±0.019 eV)

| radical | anion | electron affinity (eV) |
| --- | --- | --- |
| BrC1CC[N]CC1 | BrC1CC[N-]CC1 | 1.223 |